**Torsional energies of CS(=O)(=O)N1C=CNC=C1, calculated (gas phase, the rest relaxed at each angle, atoms numbered as in the SMILES, hydrogens last, from a machine-learned potential, ±0.4 kJ/mol)**

C1-S2-N5-C6 angle (degrees),energy (kJ/mol)
0,41
30,20
60,1
90,4
120,13
150,18
180,24
210,18
240,13
270,4
300,1
330,20